# Reaction thermochemistry, calculated (isolated molecules, 298.15 K, ±0.03 eV)

reaction	type	reaction enthalpy (eV)	Gibbs energy of reaction (eV)
CN(C)CC(=O)N(C)CCO → C=CN(C)C(=O)CN(C)C + O	loss of water	0.341	-0.172
CN(C)CC(=O)N(C)CCO → CN(C)CC(=O)N(C)CC=O + [H][H]	loss of hydrogen from the alcohol	0.896	0.495
CN(C)CC(=O)N(C)CCO + ClCl → CN(C)CC(=O)N(CCl)CCO + Cl	chlorination of a saturated carbon	-1.249	-1.240
CN(C)CC(=O)N(C)CCO + O → CN(C)CC(=O)O + CNCCO	hydrolysis of the C(=O)-N bond	0.337	0.246
CN(C)CC(=O)N(C)CCO + C → CCN(C)C(=O)CN(C)C + CO	exchange of groups with methane	0.408	0.257
CN(C)CC(=O)N(C)CCO + C → CCN(C)C + CN(C=O)CCO	exchange of groups with methane	0.366	0.238
CN(C)CC(=O)N(C)CCO + ClCl → CN(C)CC(=O)N(C)CC(O)Cl + Cl	chlorination of a saturated carbon	-1.489	-1.451
Cc1c(B(O)OCCO)n[nH]c1F + C → CCO + COB(O)c1n[nH]c(F)c1C	exchange of groups with methane	0.273	0.117
Cc1c(B(O)OCCO)n[nH]c1F + ClCl → OCCOB(O)c1n[nH]c(F)c1CCl + Cl	chlorination of a saturated carbon	-1.249	-1.196
Cc1c(B(O)OCCO)n[nH]c1F + ClCl → Cc1c(B(O)OC(Cl)CO)n[nH]c1F + Cl	chlorination of a saturated carbon	-1.403	-1.381
Cc1c(B(O)OCCO)n[nH]c1F → Cc1c(B(O)OCC=O)n[nH]c1F + [H][H]	loss of hydrogen from the alcohol	0.942	0.570
Cc1c(B(O)OCCO)n[nH]c1F → C=COB(O)c1n[nH]c(F)c1C + O	loss of water	0.309	-0.205